Reaction energies, calculated (gas phase, 298.15 K, ±0.6 kcal/mol):

reaction: type | reaction enthalpy (kcal/mol)
- C#CCC(N)COC + C -> C#CCC + COCCN: exchange of groups with methane | 6.5
- C#CCC(N)COC + C -> C#CCCN + CCOC: exchange of groups with methane | 6.2